**Geometry and vibrations, computed (isolated molecules, Å, at the energy minimum)**

NC[C@@H]1CC[C@@H]1[C@H]1CO1, C7H13NO

22
C7H13NO
H 0.741 3.110 0.065
N 2.149 -1.346 -0.551
C 0.314 2.598 -0.788
H 2.629 -1.864 -1.274
C 0.030 -1.014 0.605
H -0.109 3.226 -1.561
H 2.293 -0.364 -0.755
C 0.718 -1.638 -0.586
C -0.163 1.227 -0.618
H 0.586 -2.721 -0.536
H 0.657 1.031 1.325
C -0.088 0.535 0.705
O 1.087 1.494 -1.272
H -2.281 1.014 1.002
C -1.506 -1.101 0.727
H -1.455 0.311 2.405
H -1.981 -1.125 -0.255
H 0.502 -1.382 1.518
H 0.227 -1.300 -1.509
H -1.920 -1.901 1.336
H -0.934 0.883 -1.301
C -1.497 0.326 1.318

Harmonic vibrations (cm^-1): 88, 116, 142, 176, 223, 258, 297, 334, 396, 455, 566, 647, 766, 806, 854, 878, 899, 919, 947, 962, 981, 1007, 1023, 1067, 1087, 1113, 1151, 1162, 1177, 1181, 1199, 1239, 1251, 1264, 1271, 1290, 1293, 1314, 1330, 1375, 1438, 1468, 1487, 1507, 1514, 1534, 1670, 2970, 3055, 3058, 3064, 3072, 3083, 3112, 3114, 3120, 3130, 3208, 3497, 3583
Zero-point energy: 515.5 kJ/mol
Entropy at 298.15 K (vibrations below 60 cm^-1 counted as 60): 388.0 J/(mol K)
Rotational constants (GHz): 1.938, 1.622, 0.989

NC[C@@H]1CC[C@H]1[C@@H]1CO1, C7H13NO

22
C7H13NO
C -0.493 -0.256 0.300
H -1.289 0.974 1.919
H 2.164 -1.109 -0.105
H 1.048 -0.313 -2.113
C 0.859 0.489 0.430
H -1.773 1.268 -0.622
H 1.115 1.054 2.615
H 0.710 1.550 0.204
H -2.401 -1.742 -1.090
H 1.925 1.046 -2.065
H -3.379 -0.318 -1.716
C -2.433 -0.690 -1.346
H 1.282 -0.670 2.230
H -0.305 -1.322 0.143
N 1.933 0.069 -1.799
O -1.283 -0.211 -2.052
C 0.778 0.257 1.956
C -0.742 0.038 1.796
C -1.490 0.221 -0.699
H -1.221 -0.734 2.393
H 2.956 0.450 -0.030
C 2.040 -0.050 -0.349

Harmonic vibrations (cm^-1): 78, 95, 124, 175, 220, 241, 308, 345, 444, 446, 468, 630, 771, 822, 848, 870, 892, 912, 941, 952, 971, 1024, 1072, 1079, 1108, 1127, 1135, 1153, 1162, 1179, 1219, 1234, 1256, 1261, 1264, 1286, 1286, 1318, 1360, 1398, 1400, 1467, 1488, 1498, 1510, 1534, 1676, 3021, 3028, 3043, 3057, 3058, 3073, 3111, 3117, 3118, 3129, 3207, 3486, 3569
Zero-point energy: 514.8 kJ/mol
Entropy at 298.15 K (vibrations below 60 cm^-1 counted as 60): 393.0 J/(mol K)
Rotational constants (GHz): 2.021, 1.444, 0.903

CN(C)N1CC[C@@H](Br)C1, C6H13BrN2

22
C6H13BrN2
H -2.620 1.347 1.094
C 0.396 0.983 0.415
C 1.066 -1.774 0.681
C -1.541 -0.205 -0.000
H 2.031 -2.126 -1.719
N 0.522 -1.279 -0.575
H 1.360 1.338 0.057
Br -0.659 3.239 1.858
H 2.344 -0.436 -1.291
H -2.579 1.600 -0.648
C -2.006 1.242 0.204
H -1.584 -0.756 0.950
H 1.912 -1.179 1.051
H 0.498 0.647 1.454
H 0.291 -1.793 1.445
H -0.538 2.686 -0.529
H 1.409 -2.795 0.524
C 1.562 -1.153 -1.578
N -0.169 -0.042 -0.464
H 1.115 -0.831 -2.514
C -0.694 2.039 0.325
H -2.118 -0.753 -0.740

Harmonic vibrations (cm^-1): 38, 102, 120, 159, 247, 266, 282, 309, 314, 374, 462, 490, 518, 582, 706, 829, 875, 925, 939, 991, 1027, 1045, 1069, 1098, 1115, 1118, 1170, 1189, 1199, 1242, 1254, 1260, 1274, 1298, 1316, 1331, 1360, 1383, 1436, 1460, 1488, 1497, 1501, 1506, 1513, 1519, 1531, 2962, 2968, 2970, 2987, 3084, 3086, 3089, 3110, 3119, 3132, 3134, 3147, 3149
Zero-point energy: 506.4 kJ/mol
Entropy at 298.15 K (vibrations below 60 cm^-1 counted as 60): 413.9 J/(mol K)
Rotational constants (GHz): 2.664, 0.501, 0.472

C#Cn1c(NN)nnc1OC[C@@H]1NCSCC[C@@H]1C, C11H18N6OS

37
C11H18N6OS
C -0.858 0.959 -2.428
H -0.955 3.667 -0.874
N 0.905 -3.782 4.139
C 0.447 -3.216 2.974
H -2.812 0.833 -1.485
H 1.011 0.739 -1.412
H 3.595 -0.033 3.968
H 0.855 1.252 -3.683
O 0.430 -0.677 0.677
C -2.284 1.456 -2.206
N -0.654 -2.721 1.158
C -0.049 0.791 -1.129
N 0.941 -2.004 2.518
C -0.412 -0.529 -0.485
C -0.101 1.749 -3.503
H -0.940 -0.052 -2.843
H -2.836 1.425 -3.145
H 0.708 3.653 -4.076
C 2.816 -0.611 3.539
H -0.222 -1.366 -1.157
N -0.270 1.831 -0.129
C 0.193 -1.775 1.375
H -1.453 -0.552 -0.164
H 0.271 3.760 0.378
N 0.500 -5.119 4.369
H 0.302 1.603 0.672
C 0.174 3.222 -3.229
C 1.926 -1.254 3.047
N -0.487 -3.664 2.198
H -2.315 2.476 -1.832
C -0.036 3.209 -0.508
H -0.673 1.685 -4.434
H 0.313 -5.556 3.471
H -0.390 -5.075 4.848
S 1.212 3.554 -1.785
H -0.751 3.788 -3.110
H 1.896 -3.668 4.287

Harmonic vibrations (cm^-1): 18, 27, 41, 86, 94, 105, 111, 139, 159, 175, 190, 201, 207, 216, 258, 272, 275, 284, 336, 362, 393, 408, 417, 423, 437, 520, 546, 556, 572, 620, 634, 672, 680, 691, 715, 723, 730, 760, 771, 820, 833, 839, 909, 930, 934, 976, 992, 1016, 1018, 1043, 1057, 1094, 1106, 1119, 1135, 1151, 1208, 1221, 1225, 1250, 1273, 1286, 1297, 1314, 1324, 1337, 1358, 1362, 1373, 1386, 1400, 1408, 1418, 1429, 1462, 1465, 1478, 1484, 1503, 1506, 1508, 1527, 1538, 1610, 1680, 1708, 2222, 2981, 3005, 3020, 3042, 3048, 3052, 3064, 3068, 3102, 3116, 3117, 3125, 3138, 3458, 3468, 3548, 3554, 3574
Zero-point energy: 800.5 kJ/mol
Entropy at 298.15 K (vibrations below 60 cm^-1 counted as 60): 592.0 J/(mol K)
Rotational constants (GHz): 0.838, 0.142, 0.127

C#Cn1c(NN)nnc1OC[C@@H]1NCSCC[C@H]1C, C11H18N6OS

37
C11H18N6OS
C -1.170 0.995 3.408
H 0.644 -1.294 1.598
H -2.487 0.431 1.193
C 2.686 -0.121 -1.933
H 4.316 1.395 -1.519
C -1.447 0.560 0.874
N 2.659 -3.187 -4.993
N -0.176 -2.159 -2.113
C -0.516 0.486 2.115
C -2.020 2.259 3.333
H 2.827 -4.114 -4.626
H 0.630 -0.891 3.311
H -0.407 1.998 -0.119
H 3.322 -1.445 -4.225
H -0.370 1.149 4.135
N 2.852 -2.283 -3.919
C -1.195 -0.536 -0.141
O 0.143 -0.335 -0.644
N 0.643 -2.725 -3.117
H 1.679 -3.163 -5.259
C 1.747 -2.049 -3.137
H -1.891 -0.447 -0.973
H -0.791 -1.622 2.580
C 0.485 -1.176 -1.605
H -1.265 -1.536 0.281
H 0.336 1.133 1.893
H -3.016 2.042 2.942
H -1.838 3.821 0.024
C 3.552 0.686 -1.721
S -1.344 3.592 2.320
C 0.022 -0.915 2.406
N -1.371 1.819 0.133
C -1.968 2.986 0.710
H -3.038 2.814 0.838
H -1.803 0.198 3.812
N 1.730 -1.031 -2.196
H -2.159 2.666 4.334

Harmonic vibrations (cm^-1): 16, 27, 37, 84, 90, 98, 98, 122, 141, 156, 208, 219, 236, 270, 275, 291, 305, 340, 350, 370, 385, 406, 415, 424, 433, 499, 520, 555, 559, 616, 652, 671, 676, 690, 706, 712, 722, 741, 781, 819, 834, 851, 884, 922, 956, 961, 983, 1003, 1052, 1058, 1060, 1086, 1106, 1127, 1138, 1174, 1179, 1212, 1220, 1243, 1262, 1284, 1296, 1304, 1322, 1333, 1348, 1357, 1359, 1383, 1389, 1397, 1406, 1415, 1461, 1461, 1474, 1487, 1501, 1512, 1516, 1523, 1538, 1610, 1680, 1708, 2222, 3006, 3018, 3032, 3040, 3045, 3048, 3068, 3082, 3101, 3103, 3120, 3132, 3138, 3459, 3468, 3535, 3555, 3576
Zero-point energy: 800.5 kJ/mol
Entropy at 298.15 K (vibrations below 60 cm^-1 counted as 60): 590.2 J/(mol K)
Rotational constants (GHz): 0.833, 0.146, 0.140

C#C/C=C/N[C@@H](C=C)c1ccc(OC)cc1, C14H15NO

31
C14H15NO
C -0.744 -2.182 0.061
C 2.276 -1.809 -1.031
C -1.002 1.538 2.234
H -1.485 3.424 -0.553
H -0.863 -4.027 1.056
C -0.581 0.369 1.628
C -1.332 2.651 1.455
H -1.800 -2.159 -0.187
H -0.344 -0.495 2.235
H -1.234 5.248 0.799
H 0.816 -3.244 0.985
H -0.125 -0.889 -1.498
H 0.823 -2.920 -2.101
H -0.714 1.348 -1.603
H -1.094 1.614 3.308
O -1.741 3.749 2.142
H -2.377 5.650 2.098
C 1.871 -2.691 -1.968
H 4.273 -4.463 -4.139
C 2.807 -3.369 -2.794
C -1.232 2.581 0.070
C -0.236 -3.206 0.741
H -2.921 4.681 0.712
H 1.887 -0.300 0.250
H 3.334 -1.625 -0.896
C -0.796 1.396 -0.524
C 0.037 -0.983 -0.415
C -2.085 4.891 1.381
N 1.466 -1.109 -0.171
C -0.468 0.283 0.236
C 3.586 -3.953 -3.511

Harmonic vibrations (cm^-1): 24, 41, 49, 93, 97, 122, 132, 185, 187, 195, 220, 253, 270, 335, 352, 407, 422, 427, 447, 470, 489, 533, 550, 557, 606, 640, 647, 660, 700, 747, 794, 806, 826, 851, 889, 931, 948, 950, 962, 984, 1006, 1019, 1031, 1060, 1082, 1126, 1135, 1183, 1195, 1213, 1227, 1243, 1276, 1298, 1318, 1327, 1337, 1341, 1364, 1370, 1441, 1454, 1480, 1507, 1510, 1518, 1554, 1629, 1663, 1684, 1695, 2151, 2974, 3023, 3091, 3149, 3160, 3161, 3175, 3184, 3187, 3193, 3206, 3221, 3247, 3466, 3634
Zero-point energy: 665.7 kJ/mol
Entropy at 298.15 K (vibrations below 60 cm^-1 counted as 60): 531.5 J/(mol K)
Rotational constants (GHz): 1.461, 0.204, 0.189